**Conformers of C[S@](=O)CNC(=O)[C@@H](N)c1ccco1 (calculated, gas phase, atoms numbered as in the SMILES, hydrogens last, from a machine-learned potential, ±0.1 kcal/mol)**

conformer: shape | ΔE (kcal/mol)
1: C1-S2-C4-N5 61°; S2-C4-N5-C6 -104°; C4-N5-C6-O7 -12°; N5-C6-C8-N9 170°; C6-C8-N9-H22 28° | 0.00
2: C1-S2-C4-N5 96°; S2-C4-N5-C6 -82°; C4-N5-C6-O7 -20°; N5-C6-C8-N9 -22°; C6-C8-N9-H22 168°; hydrogen bond N5-H···N9 2.08 Å | 1.22
3: C1-S2-C4-N5 -179°; S2-C4-N5-C6 92°; C4-N5-C6-O7 7°; N5-C6-C8-N9 -16°; C6-C8-N9-H22 -87° | 1.74
4: C1-S2-C4-N5 168°; S2-C4-N5-C6 85°; C4-N5-C6-O7 15°; N5-C6-C8-N9 -25°; C6-C8-N9-H22 -81° | 1.80
5: C1-S2-C4-N5 -72°; S2-C4-N5-C6 103°; C4-N5-C6-O7 -2°; N5-C6-C8-N9 10°; C6-C8-N9-H22 89°; hydrogen bond N5-H···N9 2.09 Å | 1.95